Conformers (calculated, isolated molecules, atoms numbered as in the SMILES, hydrogens last, ±0.4 kJ/mol)

O=C[C@@]1(CCC[C@@H]2S[C@@H]2S)CS[C@H](OC(F)(F)F)C1:

| conformer | shape | ΔE (kJ/mol) |
| --- | --- | --- |
| 1 | O1-C2-C3-C4 131°; C2-C3-C4-C5 -70°; C3-C4-C5-C6 174°; C4-C5-C6-C7 62°; C5-C6-C7-S8 158° | 0.0 |
| 2 | O1-C2-C3-C4 128°; C2-C3-C4-C5 -71°; C3-C4-C5-C6 174°; C4-C5-C6-C7 178°; C5-C6-C7-S8 -77° | 7.2 |
| 3 | O1-C2-C3-C4 122°; C2-C3-C4-C5 -71°; C3-C4-C5-C6 76°; C4-C5-C6-C7 -176°; C5-C6-C7-S8 162° | 7.4 |
| 4 | O1-C2-C3-C4 104°; C2-C3-C4-C5 173°; C3-C4-C5-C6 175°; C4-C5-C6-C7 179°; C5-C6-C7-S8 -77° | 10.7 |
| 5 | O1-C2-C3-C4 8°; C2-C3-C4-C5 67°; C3-C4-C5-C6 180°; C4-C5-C6-C7 -62°; C5-C6-C7-S8 178° | 11.0 |

O=C[C@@]1(CCC[C@@H]2S[C@H]2S)CS[C@@H](OC(F)(F)F)C1:

| conformer | shape | ΔE (kJ/mol) |
| --- | --- | --- |
| 1 | O1-C2-C3-C4 -97°; C2-C3-C4-C5 -170°; C3-C4-C5-C6 -172°; C4-C5-C6-C7 -60°; C5-C6-C7-S8 -68° | 0.0 |
| 2 | O1-C2-C3-C4 2°; C2-C3-C4-C5 75°; C3-C4-C5-C6 -179°; C4-C5-C6-C7 -59°; C5-C6-C7-S8 170° | 2.1 |
| 3 | O1-C2-C3-C4 38°; C2-C3-C4-C5 63°; C3-C4-C5-C6 178°; C4-C5-C6-C7 60°; C5-C6-C7-S8 -91° | 3.7 |
| 4 | O1-C2-C3-C4 -6°; C2-C3-C4-C5 -74°; C3-C4-C5-C6 171°; C4-C5-C6-C7 177°; C5-C6-C7-S8 -75° | 4.7 |
| 5 | O1-C2-C3-C4 84°; C2-C3-C4-C5 -69°; C3-C4-C5-C6 176°; C4-C5-C6-C7 178°; C5-C6-C7-S8 160° | 7.6 |

O=C[C@@]1(CCC[C@@H]2S[C@H]2S)CS[C@H](OC(F)(F)F)C1:

| conformer | shape | ΔE (kJ/mol) |
| --- | --- | --- |
| 1 | O1-C2-C3-C4 107°; C2-C3-C4-C5 -67°; C3-C4-C5-C6 174°; C4-C5-C6-C7 179°; C5-C6-C7-S8 160° | 0.0 |
| 2 | O1-C2-C3-C4 136°; C2-C3-C4-C5 -70°; C3-C4-C5-C6 178°; C4-C5-C6-C7 -60°; C5-C6-C7-S8 -68° | 2.2 |
| 3 | O1-C2-C3-C4 100°; C2-C3-C4-C5 176°; C3-C4-C5-C6 177°; C4-C5-C6-C7 -180°; C5-C6-C7-S8 -76° | 2.7 |
| 4 | O1-C2-C3-C4 131°; C2-C3-C4-C5 -71°; C3-C4-C5-C6 174°; C4-C5-C6-C7 178°; C5-C6-C7-S8 160° | 3.2 |
| 5 | O1-C2-C3-C4 86°; C2-C3-C4-C5 60°; C3-C4-C5-C6 -179°; C4-C5-C6-C7 180°; C5-C6-C7-S8 162° | 4.1 |

O=C[C@@]1(CCO)CO[C@@H]2CCC[C@@H]2C[C@H]1O:

| conformer | shape | ΔE (kJ/mol) |
| --- | --- | --- |
| 1 | O1-C2-C3-C4 144°; C2-C3-C4-C5 -73°; C3-C4-C5-O6 54°; C4-C5-O6-H22 80°; C14-C15-O16-H36 -174°; hydrogen bond O16-H···O1 1.98 Å | 0.0 |
| 2 | O1-C2-C3-C4 23°; C2-C3-C4-C5 47°; C3-C4-C5-O6 -101°; C4-C5-O6-H22 55°; C14-C15-O16-H36 -60°; hydrogen bond O6-H···O1 1.97 Å | 15.2 |
| 3 | O1-C2-C3-C4 -109°; C2-C3-C4-C5 -172°; C3-C4-C5-O6 82°; C4-C5-O6-H22 -174°; C14-C15-O16-H36 -155°; hydrogen bond O16-H···O6 1.95 Å | 16.0 |
| 4 | O1-C2-C3-C4 36°; C2-C3-C4-C5 62°; C3-C4-C5-O6 -177°; C4-C5-O6-H22 -65°; C14-C15-O16-H36 -65° | 19.9 |
| 5 | O1-C2-C3-C4 104°; C2-C3-C4-C5 -61°; C3-C4-C5-O6 -87°; C4-C5-O6-H22 66°; C14-C15-O16-H36 64°; hydrogen bond O6-H···O16 1.84 Å; hydrogen bond O16-H···O1 2.11 Å | 21.2 |

O=C[C@@]1(CCO)CO[C@@H]2CCC[C@H]2C[C@H]1O:

| conformer | shape | ΔE (kJ/mol) |
| --- | --- | --- |
| 1 | O1-C2-C3-C4 148°; C2-C3-C4-C5 -73°; C3-C4-C5-O6 52°; C4-C5-O6-H22 -87°; C14-C15-O16-H36 64°; hydrogen bond O6-H···O16 2.03 Å; hydrogen bond O16-H···O1 2.00 Å | 0.0 |
| 2 | O1-C2-C3-C4 -19°; C2-C3-C4-C5 -59°; C3-C4-C5-O6 -70°; C4-C5-O6-H22 -169°; C14-C15-O16-H36 -154°; hydrogen bond O16-H···O6 1.87 Å | 6.5 |
| 3 | O1-C2-C3-C4 -107°; C2-C3-C4-C5 -170°; C3-C4-C5-O6 82°; C4-C5-O6-H22 -173°; C14-C15-O16-H36 -159°; hydrogen bond O16-H···O6 1.87 Å | 8.3 |
| 4 | O1-C2-C3-C4 104°; C2-C3-C4-C5 -169°; C3-C4-C5-O6 -58°; C4-C5-O6-H22 -178°; C14-C15-O16-H36 66°; hydrogen bond O16-H···O1 2.11 Å | 9.0 |

O=C[C@@]1(CCc2cnccn2)CCCCO1:

| conformer | shape | ΔE (kJ/mol) |
| --- | --- | --- |
| 1 | O1-C2-C3-C4 -97°; C2-C3-C4-C5 68°; C3-C4-C5-C6 -178°; C4-C5-C6-C7 102°; C2 on C3 axial; C4 on C3 equatorial | 0.0 |
| 2 | O1-C2-C3-C4 -115°; C2-C3-C4-C5 75°; C3-C4-C5-C6 -64°; C4-C5-C6-C7 129°; C2 on C3 axial; C4 on C3 equatorial | 0.2 |
| 3 | O1-C2-C3-C4 -97°; C2-C3-C4-C5 -169°; C3-C4-C5-C6 176°; C4-C5-C6-C7 117°; C2 on C3 axial; C4 on C3 equatorial | 1.0 |
| 4 | O1-C2-C3-C4 -95°; C2-C3-C4-C5 175°; C3-C4-C5-C6 55°; C4-C5-C6-C7 69°; C2 on C3 axial; C4 on C3 equatorial | 3.1 |
| 5 | O1-C2-C3-C4 -83°; C2-C3-C4-C5 -58°; C3-C4-C5-C6 79°; C4-C5-C6-C7 71°; C2 on C3 axial; C4 on C3 equatorial | 4.8 |